Calculated conformers (isolated molecules, atoms numbered as in the SMILES, hydrogens last, from a machine-learned potential, ±0.004 eV)

CSc1ccc(N(C)C)cc1/C=N\O

conformer: shape | energy above the lowest (eV)
- 1: C1-S2-C3-C4 -111°; C5-C6-N7-C8 164°; C10-C11-C12-N13 35°; C12-N13-O14-H28 176° | 0.000
- 2: C1-S2-C3-C4 112°; C5-C6-N7-C8 164°; C10-C11-C12-N13 -35°; C12-N13-O14-H28 -176° | 0.000
- 3: C1-S2-C3-C4 -75°; C5-C6-N7-C8 -15°; C10-C11-C12-N13 -26°; C12-N13-O14-H28 -176° | 0.048

CSc1ccc(N(CCCO)[C@@H]2C[C@@H]3CCO[C@H]32)cc1

- 1: C1-S2-C3-C4 -178°; C5-C6-N7-C8 -119°; C6-N7-C8-C9 -141°; N7-C8-C9-C10 59°; C8-C9-C10-O11 -69° | 0.000
- 2: C1-S2-C3-C4 -81°; C5-C6-N7-C8 -142°; C6-N7-C8-C9 86°; N7-C8-C9-C10 -58°; C8-C9-C10-O11 -60° | 0.006
- 3: C1-S2-C3-C4 88°; C5-C6-N7-C8 -156°; C6-N7-C8-C9 67°; N7-C8-C9-C10 177°; C8-C9-C10-O11 -63° | 0.046
- 4: C1-S2-C3-C4 106°; C5-C6-N7-C8 -148°; C6-N7-C8-C9 81°; N7-C8-C9-C10 -72°; C8-C9-C10-O11 -61° | 0.103
- 5: C1-S2-C3-C4 -87°; C5-C6-N7-C8 -29°; C6-N7-C8-C9 -71°; N7-C8-C9-C10 179°; C8-C9-C10-O11 180° | 0.105

CSc1ccc(N(CCCO)[C@@H]2C[C@H]3CCO[C@@H]32)cc1

- 1: C1-S2-C3-C4 -179°; C5-C6-N7-C8 -79°; C6-N7-C8-C9 -75°; N7-C8-C9-C10 -67°; C8-C9-C10-O11 64° | 0.000
- 2: C1-S2-C3-C4 -87°; C5-C6-N7-C8 -35°; C6-N7-C8-C9 -67°; N7-C8-C9-C10 -178°; C8-C9-C10-O11 -65° | 0.059
- 3: C1-S2-C3-C4 -178°; C5-C6-N7-C8 131°; C6-N7-C8-C9 -68°; N7-C8-C9-C10 179°; C8-C9-C10-O11 179° | 0.062
- 4: C1-S2-C3-C4 -179°; C5-C6-N7-C8 67°; C6-N7-C8-C9 70°; N7-C8-C9-C10 65°; C8-C9-C10-O11 177° | 0.071
- 5: C1-S2-C3-C4 1°; C5-C6-N7-C8 130°; C6-N7-C8-C9 -62°; N7-C8-C9-C10 -46°; C8-C9-C10-O11 -41° | 0.074

CSc1ccc(N)nc1/C=C/N1CC[C@@]23C[C@H]2CC[C@H](C(F)F)[C@@H]13

- 1: C1-S2-C3-C4 105°; C5-C6-N7-H30 163°; N8-C9-C10-C11 -6°; C10-C11-N12-C13 -12°; C19-C20-C21-F22 -64°; C14 on C15 axial; C16 on C15 equatorial; C16 on C17 equatorial; C21 on C20 equatorial; N12 on C24 equatorial | 0.000
- 2: C1-S2-C3-C4 105°; C5-C6-N7-H30 29°; N8-C9-C10-C11 -6°; C10-C11-N12-C13 167°; C19-C20-C21-F22 -65° | 0.033
- 3: C1-S2-C3-C4 102°; C5-C6-N7-H30 29°; N8-C9-C10-C11 -2°; C10-C11-N12-C13 -5°; C19-C20-C21-F22 56° | 0.077
- 4: C1-S2-C3-C4 105°; C5-C6-N7-H30 163°; N8-C9-C10-C11 -7°; C10-C11-N12-C13 -5°; C19-C20-C21-F22 -62° | 0.082
- 5: C1-S2-C3-C4 106°; C5-C6-N7-H30 29°; N8-C9-C10-C11 3°; C10-C11-N12-C13 175°; C19-C20-C21-F22 -166° | 0.091

CSc1ccc(N)nc1/C=C\N1CC[C@@]23C[C@@H]2CC[C@@H](C(F)F)[C@@H]13

- 1: C1-S2-C3-C4 111°; C5-C6-N7-H30 161°; N8-C9-C10-C11 -21°; C10-C11-N12-C13 -38°; C19-C20-C21-F22 -177° | 0.000
- 2: C1-S2-C3-C4 111°; C5-C6-N7-H30 27°; N8-C9-C10-C11 -35°; C10-C11-N12-C13 158°; C19-C20-C21-F22 -51° | 0.052
- 3: C1-S2-C3-C4 112°; C5-C6-N7-H30 -165°; N8-C9-C10-C11 133°; C10-C11-N12-C13 -33°; C19-C20-C21-F22 -55° | 0.159
- 4: C1-S2-C3-C4 108°; C5-C6-N7-H30 164°; N8-C9-C10-C11 129°; C10-C11-N12-C13 148°; C19-C20-C21-F22 -46° | 0.180
- 5: C1-S2-C3-C4 117°; C5-C6-N7-H30 28°; N8-C9-C10-C11 135°; C10-C11-N12-C13 -31°; C19-C20-C21-F22 56° | 0.192

CSc1ccc(/N=C/c2cc(CC(=O)c3nnn[nH]3)cnn2)nn1

- 1: C1-S2-C3-C4 179°; C5-C6-N7-C8 152°; N7-C8-C9-C10 -1°; C10-C11-C12-C13 80°; C11-C12-C13-O14 -95° | 0.000
- 2: C1-S2-C3-C4 179°; C5-C6-N7-C8 151°; N7-C8-C9-C10 -3°; C10-C11-C12-C13 87°; C11-C12-C13-O14 -93° | 0.002
- 3: C1-S2-C3-C4 -179°; C5-C6-N7-C8 -151°; N7-C8-C9-C10 3°; C10-C11-C12-C13 109°; C11-C12-C13-O14 5° | 0.019
- 4: C1-S2-C3-C4 179°; C5-C6-N7-C8 151°; N7-C8-C9-C10 -4°; C10-C11-C12-C13 -111°; C11-C12-C13-O14 -12° | 0.019
- 5: C1-S2-C3-C4 -180°; C5-C6-N7-C8 -151°; N7-C8-C9-C10 3°; C10-C11-C12-C13 64°; C11-C12-C13-O14 -7° | 0.024